Computed heats of reaction (isolated molecules, 298.15 K, machine-learned potential, ±0.8 kcal/mol)

reaction: type | ΔH (kcal/mol) | ΔG (kcal/mol)
- CC(C)(CCl)c1cccc2nnc(C=NO)nc12 + hydrogen chloride, Cl ⇌ CC(C)(C)c1cccc2nnc(C=NO)nc12 + chlorine, ClCl: reverse of the chlorination of a saturated carbon | 29.7 | 28.8
- CC(C)(C)c1c([N+](=O)[O-])cnc(C(O)(F)N2CCCCC2)c1Cl + water, O ⇌ CC(C)(C)c1ccnc(C(O)(F)N2CCCCC2)c1Cl + nitric acid, O[N+](=O)[O-]: reverse of the nitration of the aromatic ring with nitric acid | 13.8 | 12.2
- CC(C)(C)c1ccnn1C(C=NO)Nc1ccc([N+](=O)[O-])cc1F + water, O ⇌ CC(C)(C)c1ccnn1C(C=NO)Nc1ccccc1F + nitric acid, O[N+](=O)[O-]: reverse of the nitration of the aromatic ring with nitric acid | 31.8 | 30.4
- CC(C)(C)c1sncc1Cl + hydrogen chloride, Cl ⇌ CC(C)(C)c1ccns1 + chlorine, ClCl: reverse of the chlorination of the aromatic ring | 26.9 | 26.3
- CC(C)(C)c1cc([N+](=O)[O-])sn1 + water, O ⇌ CC(C)(C)c1ccsn1 + nitric acid, O[N+](=O)[O-]: reverse of the nitration of the aromatic ring with nitric acid | 23.8 | 22.6
- CC(C)(C)c1c[nH]nc1Cl + hydrogen chloride, Cl ⇌ CC(C)(C)c1cn[nH]c1 + chlorine, ClCl: reverse of the chlorination of the aromatic ring | 28.1 | 27.2
- ethane, CC + CC(C)c1cn[nH]n1 ⇌ CC(C)(C)c1cn[nH]n1 + methane, C: reverse of the exchange of groups with methane | -5.2 | -3.7
- CC1CC(SCc2ncc(C(C)(C)C)nc2C#N)CO1 + formic acid, O=CO ⇌ CC(C)(C)c1cnc(CSC2COC(C(=O)O)C2)c(C#N)n1 + methane, C: reverse of the exchange of groups with methane | -9.0 | -6.0